Distorted molecules: computed positions (nm), relaxed positions (nm), forces (kJ/mol/nm, ±9) and work on the way back, half of force times distance (kJ/mol); atoms in the order of the SMILES, hydrogens last

NCCO/C=C/C=O

{"atoms": ["N", "C", "C", "O", "C", "C", "C", "O", "H", "H", "H", "H", "H", "H", "H", "H", "H"],
 "positions": [[0.2546, 0.0818, 0.1446], [0.1151, 0.0725, 0.1878], [0.0145, 0.0028, 0.1026], [0.0227, 0.0707, -0.0252], [-0.0522, 0.0234, -0.1251], [-0.1435, -0.0681, -0.1128], [-0.2178, -0.1058, -0.2372], [-0.2987, -0.2057, -0.2455], [0.2905, -0.0154, 0.1417], [0.2651, 0.116, 0.0517], [0.0816, 0.1789, 0.2062], [0.113, 0.028, 0.2832], [-0.0813, 0.011, 0.1324], [0.0512, -0.096, 0.0823], [-0.0477, 0.09, -0.2088], [-0.1486, -0.1338, -0.0369], [-0.2081, -0.0401, -0.3297]],
 "relaxed_positions": [[0.2554, 0.0742, 0.144], [0.1171, 0.0764, 0.1885], [0.0183, 0.0073, 0.0971], [0.0206, 0.0765, -0.0279], [-0.0589, 0.0289, -0.124], [-0.1421, -0.0765, -0.1184], [-0.219, -0.1094, -0.2378], [-0.2971, -0.2018, -0.2457], [0.289, -0.0209, 0.1365], [0.2628, 0.1155, 0.052], [0.0865, 0.1802, 0.2009], [0.111, 0.0293, 0.2867], [-0.0829, 0.0107, 0.1382], [0.0464, -0.097, 0.0804], [-0.0497, 0.0873, -0.2148], [-0.1557, -0.1382, -0.031], [-0.2017, -0.043, -0.3245]],
 "forces": [[-78.0, -1952.0, 663.0], [-94.0, 2711.0, 129.0], [3709.0, 545.0, -2629.0], [530.0, 172.0, -129.0], [825.0, 2590.0, 1023.0], [-1770.0, -1180.0, -4125.0], [-2623.0, -2402.0, -244.0], [2910.0, 3347.0, 473.0], [9.0, 845.0, 8.0], [-266.0, 370.0, -677.0], [126.0, -997.0, -295.0], [112.0, -636.0, 1213.0], [-3034.0, -112.0, 1418.0], [-346.0, -909.0, 216.0], [242.0, -42.0, -582.0], [-423.0, -1820.0, 2506.0], [173.0, -528.0, 1031.0]],
 "work": [[7.2], [5.2], [15.5], [0.1], [4.9], [15.3], [6.0], [8.8], [-2.4], [0.1], [0.4], [1.6], [6.6], [1.1], [1.6], [12.9], [4.0]]}

Sum of the work: 88.9 kJ/mol. Energy above the relaxed shape: 91.0 kJ/mol

[N-]=[N+]=C[N+](=O)[O-]

{"atoms": ["N", "N", "C", "N", "O", "O", "H"],
 "positions": [[-0.0351, 0.1997, 0.1236], [0.006, 0.1087, 0.0785], [0.052, -0.005, 0.0251], [-0.0379, -0.0694, -0.0669], [-0.143, -0.0212, -0.0894], [0.0092, -0.1697, -0.1148], [0.1497, -0.0423, 0.0506]],
 "relaxed_positions": [[-0.0343, 0.2012, 0.1223], [0.0061, 0.1061, 0.0775], [0.0515, -0.0044, 0.0247], [-0.035, -0.0693, -0.0668], [-0.1443, -0.0182, -0.0891], [0.0077, -0.1724, -0.1168], [0.1484, -0.0431, 0.0483]],
 "forces": [[-1374.0, 3195.0, 1466.0], [1735.0, -4276.0, -1887.0], [-651.0, 1104.0, 420.0], [3256.0, 48.0, 1449.0], [-2918.0, 1261.0, -565.0], [198.0, -1366.0, -748.0], [-245.0, 33.0, -135.0]],
 "work": [[0.9], [6.6], [0.4], [4.8], [3.7], [2.4], [0.3]]}

Sum of the work: 19.1 kJ/mol. Energy above the relaxed shape: 19.1 kJ/mol

C#CCCC(=O)N(C)CCl

{"atoms": ["C", "C", "C", "C", "C", "O", "N", "C", "C", "Cl", "H", "H", "H", "H", "H", "H", "H", "H", "H", "H"],
 "positions": [[-0.1591, -0.1787, -0.3546], [-0.1066, -0.0947, -0.3036], [-0.0504, 0.029, -0.2187], [-0.0417, -0.0254, -0.0818], [0.0159, 0.0825, 0.0188], [0.0557, 0.193, -0.0442], [0.0321, 0.055, 0.1444], [0.1154, 0.1416, 0.2324], [0.03, -0.0762, 0.1972], [0.166, -0.1827, 0.1868], [-0.206, -0.25, -0.4257], [0.0526, 0.049, -0.2568], [-0.1062, 0.1161, -0.2244], [0.0214, -0.1227, -0.0721], [-0.1551, -0.0479, -0.038], [0.112, 0.2396, 0.1681], [0.0647, 0.1412, 0.3184], [0.2064, 0.1076, 0.2296], [-0.0663, -0.1243, 0.1492], [-0.0043, -0.0792, 0.3134]],
 "relaxed_positions": [[-0.1666, -0.1668, -0.3665], [-0.1147, -0.0807, -0.3001], [-0.0521, 0.0213, -0.2162], [-0.0414, -0.0257, -0.0715], [0.0236, 0.0805, 0.0148], [0.0599, 0.1871, -0.0311], [0.0372, 0.0523, 0.1494], [0.1147, 0.1447, 0.2309], [0.021, -0.0783, 0.2], [0.1702, -0.1814, 0.1804], [-0.2119, -0.2418, -0.4263], [0.0471, 0.0451, -0.2544], [-0.1096, 0.1137, -0.2207], [0.0171, -0.1176, -0.0662], [-0.1407, -0.0489, -0.0327], [0.1057, 0.244, 0.1887], [0.0754, 0.1437, 0.3323], [0.22, 0.116, 0.2328], [-0.0581, -0.1322, 0.1498], [0.003, -0.0751, 0.3068]],
 "forces": [[-6013.0, -9769.0, -7045.0], [5827.0, 11592.0, 6798.0], [1558.0, -4147.0, -2375.0], [-1488.0, -920.0, 4139.0], [1250.0, 2979.0, -7071.0], [-1511.0, -3647.0, 3440.0], [2043.0, -339.0, 3343.0], [-4046.0, 3715.0, -5993.0], [-5701.0, -1526.0, 1640.0], [881.0, -119.0, -444.0], [676.0, 851.0, 1326.0], [-860.0, 18.0, 263.0], [-1196.0, 1263.0, -337.0], [-1184.0, 1571.0, -280.0], [2664.0, 160.0, -1174.0], [211.0, -1264.0, 1854.0], [-1213.0, 513.0, 3383.0], [4892.0, -1833.0, 409.0], [2126.0, 288.0, 669.0], [1083.0, 613.0, -2545.0]],
 "work": [[6.3], [69.4], [11.7], [21.2], [16.0], [30.1], [14.0], [11.7], [29.6], [3.2], [1.1], [2.6], [-0.1], [5.7], [16.0], [15.7], [17.7], [26.2], [7.8], [13.6]]}

Sum of the work: 319.5 kJ/mol. Energy above the relaxed shape: 326.5 kJ/mol

CP(C)[C@H](N[N+](=O)[O-])C(=O)O

{"atoms": ["C", "P", "C", "C", "N", "N", "O", "O", "C", "O", "O", "H", "H", "H", "H", "H", "H", "H", "H", "H"],
 "positions": [[-0.2341, -0.0166, 0.0731], [-0.1083, -0.1081, -0.0236], [-0.1147, -0.0147, -0.1817], [0.0455, -0.0327, 0.0528], [0.0484, 0.1111, 0.039], [0.1536, 0.175, 0.1063], [0.2015, 0.1174, 0.2021], [0.183, 0.2852, 0.0649], [0.1679, -0.0964, -0.0092], [0.2318, -0.0457, -0.0977], [0.1943, -0.2164, 0.0436], [-0.2351, -0.0536, 0.1756], [-0.216, 0.0907, 0.0735], [-0.3318, -0.0367, 0.0292], [-0.1991, -0.0523, -0.2394], [-0.1297, 0.1033, -0.1664], [-0.0242, -0.0332, -0.2395], [0.0418, -0.0583, 0.1584], [0.0531, 0.1443, -0.0566], [0.271, -0.2515, -0.0033]],
 "relaxed_positions": [[-0.2341, -0.0166, 0.0731], [-0.1083, -0.1081, -0.0236], [-0.1147, -0.0147, -0.1817], [0.0455, -0.0327, 0.0528], [0.0484, 0.1111, 0.039], [0.1536, 0.175, 0.1063], [0.2015, 0.1174, 0.2021], [0.183, 0.2852, 0.0649], [0.1679, -0.0964, -0.0092], [0.2318, -0.0457, -0.0977], [0.1943, -0.2164, 0.0436], [-0.2351, -0.0536, 0.1756], [-0.216, 0.0907, 0.0735], [-0.3318, -0.0367, 0.0292], [-0.1991, -0.0523, -0.2394], [-0.1283, 0.0925, -0.1678], [-0.0242, -0.0332, -0.2395], [0.0418, -0.0583, 0.1584], [0.0531, 0.1443, -0.0566], [0.271, -0.2515, -0.0033]],
 "forces": [[-17.0, -36.0, 17.0], [-13.0, 106.0, -28.0], [-259.0, 2204.0, 354.0], [1.0, 16.0, 2.0], [12.0, -12.0, -5.0], [3.0, -4.0, 22.0], [2.0, -7.0, 5.0], [0.0, 13.0, -17.0], [-2.0, 6.0, 11.0], [1.0, 6.0, -11.0], [1.0, -13.0, 1.0], [-5.0, 0.0, 2.0], [13.0, 9.0, -11.0], [5.0, 1.0, 0.0], [-33.0, 93.0, 2.0], [300.0, -2461.0, -361.0], [0.0, 90.0, 10.0], [3.0, -2.0, -2.0], [-12.0, -9.0, 12.0], [0.0, 1.0, -1.0]],
 "work": [[0.0], [0.0], [0.0], [0.0], [0.0], [0.0], [0.0], [0.0], [0.0], [0.0], [0.0], [0.0], [0.0], [0.0], [0.0], [13.8], [0.0], [0.0], [0.0], [0.0]]}

Sum of the work: 13.8 kJ/mol. Energy above the relaxed shape: 15.1 kJ/mol

C=CCS/C=C/OC(F)(F)F

{"atoms": ["C", "C", "C", "S", "C", "C", "O", "C", "F", "F", "F", "H", "H", "H", "H", "H", "H", "H"],
 "positions": [[0.0276, 0.3012, 0.0547], [0.1445, 0.2371, 0.0522], [0.1857, 0.1456, -0.0581], [0.1993, -0.0271, -0.0021], [0.0329, -0.0568, 0.0424], [-0.0301, -0.1642, -0.004], [-0.1557, -0.1956, 0.0455], [-0.2251, -0.2862, -0.0261], [-0.3418, -0.3035, 0.0321], [-0.1563, -0.4158, -0.033], [-0.2452, -0.2464, -0.1517], [0.0008, 0.3656, 0.1371], [-0.0434, 0.2911, -0.0262], [0.214, 0.2473, 0.1346], [0.2858, 0.1695, -0.094], [0.1166, 0.1505, -0.1421], [-0.0151, 0.0089, 0.1138], [0.0117, -0.233, -0.076]],
 "relaxed_positions": [[0.0276, 0.3012, 0.0547], [0.1445, 0.2371, 0.0522], [0.1857, 0.1456, -0.0581], [0.1993, -0.0271, -0.0021], [0.0329, -0.0568, 0.0424], [-0.0301, -0.1642, -0.004], [-0.1557, -0.1956, 0.0455], [-0.2251, -0.2862, -0.0261], [-0.3418, -0.3035, 0.0321], [-0.1625, -0.404, -0.0323], [-0.2452, -0.2464, -0.1517], [0.0008, 0.3656, 0.1371], [-0.0434, 0.2911, -0.0262], [0.214, 0.2473, 0.1346], [0.2858, 0.1695, -0.094], [0.1166, 0.1505, -0.1421], [-0.0151, 0.0089, 0.1138], [0.0117, -0.233, -0.076]],
 "forces": [[34.0, -17.0, 2.0], [-16.0, -5.0, -4.0], [-16.0, 32.0, -1.0], [-5.0, -20.0, 1.0], [-51.0, -27.0, 12.0], [187.0, 39.0, -80.0], [-137.0, -662.0, -205.0], [800.0, -1500.0, -39.0], [538.0, -306.0, -194.0], [-1574.0, 2964.0, 124.0], [261.0, -500.0, 360.0], [-6.0, 9.0, 8.0], [-11.0, 1.0, -13.0], [2.0, 2.0, 1.0], [11.0, -1.0, -2.0], [-1.0, -2.0, 4.0], [7.0, 12.0, 7.0], [-23.0, -19.0, 17.0]],
 "work": [[0.0], [0.0], [0.0], [0.0], [0.0], [0.0], [0.0], [0.0], [0.0], [22.4], [0.0], [0.0], [0.0], [0.0], [0.0], [0.0], [0.0], [0.0]]}

Sum of the work: 22.4 kJ/mol. Energy above the relaxed shape: 25.8 kJ/mol

C=CC/C=C\OCC#N

{"atoms": ["C", "C", "C", "C", "C", "O", "C", "C", "N", "H", "H", "H", "H", "H", "H", "H", "H", "H"],
 "positions": [[-0.2078, -0.0605, 0.2657], [-0.145, -0.0234, 0.1512], [-0.0561, -0.1084, 0.0767], [0.086, -0.042, 0.0661], [0.1472, -0.0076, -0.0386], [0.0937, -0.0342, -0.1652], [0.1199, 0.0662, -0.2587], [0.0458, 0.1928, -0.2328], [-0.011, 0.2913, -0.2052], [-0.279, 0.006, 0.3177], [-0.1872, -0.1541, 0.3099], [-0.1672, 0.0767, 0.1094], [-0.0427, -0.2095, 0.1244], [-0.0869, -0.1272, -0.0231], [0.1373, -0.0238, 0.1599], [0.2419, 0.0413, -0.042], [0.2308, 0.0933, -0.2599], [0.0876, 0.0308, -0.3576]],
 "relaxed_positions": [[-0.2074, -0.0586, 0.2663], [-0.1487, -0.0232, 0.1521], [-0.0515, -0.1095, 0.0768], [0.0836, -0.045, 0.0704], [0.1453, -0.0073, -0.0411], [0.0925, -0.0329, -0.1656], [0.1211, 0.0674, -0.2601], [0.0466, 0.1916, -0.2321], [-0.0121, 0.2884, -0.2089], [-0.2762, 0.0074, 0.3171], [-0.1884, -0.1551, 0.3115], [-0.1692, 0.0742, 0.1092], [-0.044, -0.2065, 0.1264], [-0.0877, -0.1267, -0.0245], [0.1351, -0.0253, 0.1636], [0.2421, 0.0418, -0.0413], [0.2278, 0.0906, -0.2625], [0.0912, 0.0292, -0.3573]],
 "forces": [[66.0, 1594.0, -981.0], [-2201.0, 1150.0, 1617.0], [3260.0, -1091.0, 16.0], [-2900.0, -1752.0, 4205.0], [1027.0, 806.0, -4287.0], [59.0, 159.0, 240.0], [931.0, 674.0, -379.0], [-563.0, 881.0, 654.0], [689.0, -1216.0, -430.0], [541.0, -389.0, -389.0], [94.0, -888.0, 365.0], [192.0, -639.0, 219.0], [-178.0, 929.0, -233.0], [-537.0, -28.0, -895.0], [-140.0, 0.0, 6.0], [583.0, 234.0, 73.0], [-1235.0, -372.0, -152.0], [315.0, -52.0, 352.0]],
 "work": [[1.2], [4.9], [8.1], [15.1], [4.5], [0.0], [1.2], [-0.5], [2.2], [0.6], [0.7], [0.6], [1.3], [0.8], [0.2], [0.1], [2.6], [0.7]]}

Sum of the work: 44.3 kJ/mol. Energy above the relaxed shape: 43.4 kJ/mol